Geometry and vibrations (computed, isolated molecules, Å, at the energy minimum)

C#CN(Cc1cnccc1N)[C@]12CCCCC[C@@H]1SCC2, C17H23N3S

Frequencies (harmonic, cm-1): 28, 48, 62, 95, 112, 115, 146, 160, 165, 183, 218, 231, 251, 268, 281, 332, 338, 349, 354, 370, 398, 414, 419, 426, 463, 479, 496, 499, 527, 536, 550, 571, 576, 601, 659, 665, 684, 709, 736, 772, 794, 796, 836, 843, 850, 871, 887, 888, 924, 945, 952, 961, 987, 994, 996, 1038, 1048, 1055, 1080, 1090, 1097, 1108, 1130, 1132, 1163, 1177, 1194, 1198, 1221, 1234, 1236, 1245, 1264, 1276, 1296, 1299, 1308, 1330, 1343, 1352, 1359, 1370, 1380, 1382, 1387, 1393, 1398, 1405, 1416, 1458, 1479, 1485, 1486, 1495, 1498, 1499, 1505, 1510, 1537, 1619, 1644, 1686, 2167, 3018, 3028, 3033, 3033, 3037, 3046, 3055, 3057, 3065, 3068, 3071, 3078, 3082, 3109, 3116, 3117, 3126, 3138, 3168, 3186, 3464, 3531, 3680
Zero-point energy: 990.4 kJ/mol
Entropy at 298.15 K (vibrations below 60 cm^-1 counted as 60): 585.2 J/(mol K)
Rotational constants (GHz): 0.484, 0.232, 0.204

44
C#CN(Cc1cnccc1N)[C@]12CCCCC[C@@H]1SCC2
C -2.32 -0.53 0.01
C -4.03 -1.93 1.61
C 0.54 2.81 0.47
H 1.01 -0.77 2.40
H 1.93 4.18 -0.35
H 2.87 0.28 -1.82
C 2.93 0.92 -0.94
H -2.05 -3.50 -1.41
H 2.73 0.64 1.16
C 0.79 0.19 0.49
H -2.88 1.07 1.31
C 0.81 -1.26 -2.79
C 2.32 0.19 0.26
S 2.88 -1.56 0.28
H -0.50 -1.19 1.58
H 1.44 -2.99 1.56
H -1.58 1.39 -0.49
C 0.49 -0.63 -1.81
N -1.98 -2.50 -1.37
H 2.68 3.04 0.74
C -1.42 0.36 -0.81
N 0.02 0.06 -0.77
H -0.65 1.39 1.56
H -0.15 2.85 -0.37
H -1.14 -2.12 -1.79
H 1.18 -1.72 -3.67
H -3.62 -3.63 0.37
C 0.39 1.48 1.22
C 1.93 3.13 -0.06
C -3.02 0.02 1.09
C -2.54 -1.88 -0.28
C 2.33 2.29 -1.27
H 0.22 3.60 1.16
H 3.06 2.83 -1.87
H -1.70 0.30 -1.86
C -3.42 -2.58 0.55
H -4.70 -2.48 2.26
N -3.85 -0.64 1.90
C 1.27 -2.20 0.83
H 0.73 -2.61 -0.02
H 0.99 1.52 2.13
C 0.56 -1.00 1.43
H 1.45 2.15 -1.90
H 3.99 1.04 -0.71

C#CN(Cc1ncc(N)n1C)c1cnnc(Br)c1NC#N, C12H11BrN8

Frequencies (harmonic, cm-1): 18, 30, 47, 48, 62, 72, 90, 110, 120, 139, 149, 167, 187, 217, 220, 250, 286, 305, 312, 320, 351, 377, 404, 435, 471, 500, 503, 513, 545, 564, 585, 625, 646, 661, 677, 693, 718, 759, 769, 788, 808, 818, 834, 849, 917, 927, 950, 991, 1046, 1087, 1105, 1159, 1162, 1188, 1202, 1208, 1219, 1236, 1255, 1311, 1324, 1345, 1380, 1397, 1420, 1448, 1452, 1491, 1511, 1516, 1527, 1540, 1540, 1577, 1611, 1615, 1670, 2194, 2288, 3057, 3076, 3080, 3136, 3139, 3167, 3198, 3265, 3466, 3532, 3620
Zero-point energy: 607.6 kJ/mol
Entropy at 298.15 K (vibrations below 60 cm^-1 counted as 60): 623.8 J/(mol K)
Rotational constants (GHz): 0.474, 0.150, 0.122

32
C#CN(Cc1ncc(N)n1C)c1cnnc(Br)c1NC#N
C -0.05 0.19 -1.14
H 0.80 -1.76 -3.71
C 1.13 1.73 -2.04
H 0.33 -2.38 -2.12
C -0.17 -1.18 3.45
H -0.23 1.82 0.71
N -0.10 -0.91 1.05
C -2.02 2.49 1.27
N -3.04 2.99 0.99
C 0.76 -1.94 0.92
N -0.85 1.90 1.53
N -0.84 0.44 4.92
N 1.72 0.46 -4.18
C -0.88 -0.56 -0.14
H -0.90 -1.72 -3.23
H -1.73 0.03 0.16
H 0.17 -2.20 3.33
C 1.51 -2.86 0.73
H 2.19 -3.66 0.59
N 0.36 -0.30 -2.33
H 1.20 0.87 -4.94
N 0.40 1.41 -0.93
C -0.35 -0.37 2.32
H 2.66 0.82 -4.20
Br -1.52 3.01 4.35
C -0.75 0.94 2.55
H -1.25 -1.49 -0.58
C 0.12 -1.62 -2.88
C 1.12 0.69 -2.93
H 1.61 2.69 -2.15
N -0.41 -0.80 4.69
C -0.99 1.26 3.90

C#CN(Cc1nnoc1C#CB(O)O)[C@]1(C(F)(F)F)CCNCN1, C12H13BF3N5O3

Frequencies (harmonic, cm-1): 10, 23, 41, 54, 62, 78, 86, 110, 116, 138, 151, 176, 191, 200, 227, 247, 260, 292, 295, 313, 327, 342, 372, 392, 412, 434, 452, 463, 475, 506, 511, 532, 538, 544, 553, 593, 600, 616, 652, 675, 677, 686, 696, 704, 731, 741, 776, 780, 807, 830, 856, 905, 940, 977, 997, 1012, 1021, 1023, 1049, 1078, 1094, 1140, 1155, 1168, 1187, 1190, 1207, 1214, 1222, 1245, 1254, 1280, 1324, 1330, 1362, 1366, 1374, 1382, 1394, 1405, 1407, 1441, 1468, 1484, 1494, 1498, 1502, 1511, 1518, 1651, 2179, 2265, 3056, 3058, 3077, 3092, 3110, 3128, 3138, 3146, 3457, 3499, 3507, 3752, 3898
Zero-point energy: 705.6 kJ/mol
Entropy at 298.15 K (vibrations below 60 cm^-1 counted as 60): 647.8 J/(mol K)
Rotational constants (GHz): 0.302, 0.219, 0.162

37
C#CN(Cc1nnoc1C#CB(O)O)[C@]1(C(F)(F)F)CCNCN1
H 3.67 -0.58 -1.48
C 1.71 -0.16 -0.71
H 1.33 2.15 1.93
H -2.28 -0.30 -1.42
H 0.67 0.82 5.49
H 1.83 0.88 -1.01
H 0.54 3.87 0.22
C -0.15 1.74 -0.16
C 0.93 -1.45 -3.14
C 0.24 -0.53 -0.94
N 2.30 -1.02 -2.98
F 0.15 -1.67 1.14
N -0.08 -0.72 -2.35
C -1.51 0.60 2.62
N -4.70 -0.52 1.56
H -2.40 1.42 -1.07
B 0.90 1.44 3.66
F 0.64 -2.87 -0.58
C 2.67 -1.00 -1.57
F -1.37 -2.18 -0.29
H 0.64 -1.35 -4.19
C -2.64 0.21 1.89
O 1.74 2.04 2.79
H 2.72 -2.03 -1.22
H 2.41 -0.09 -3.38
C -0.49 0.96 3.17
H -0.19 0.20 -2.75
C -0.09 -1.83 -0.16
C 0.22 2.86 0.08
H 1.96 -0.23 0.35
C -2.08 0.46 -0.66
H 0.87 -2.50 -2.87
C -2.90 0.14 0.55
N -4.19 -0.32 0.43
O 1.32 1.26 4.94
N -0.64 0.51 -0.40
O -3.75 -0.20 2.54

C#CN(N)[C@]1(OC)CC[C@H]2CC[C@@H](C#N)[C@H](/C(C)=N/O)[C@@]2(C)CN1, C17H27N5O2

Frequencies (harmonic, cm-1): 33, 41, 51, 60, 63, 88, 99, 109, 132, 138, 142, 154, 173, 192, 210, 217, 235, 239, 250, 261, 272, 285, 305, 317, 322, 328, 348, 354, 375, 398, 408, 420, 428, 459, 472, 480, 488, 520, 527, 556, 569, 576, 587, 600, 630, 653, 659, 687, 724, 749, 771, 818, 848, 876, 883, 893, 916, 933, 948, 976, 984, 1008, 1017, 1026, 1032, 1038, 1053, 1066, 1089, 1098, 1108, 1119, 1140, 1148, 1155, 1171, 1173, 1186, 1209, 1219, 1226, 1229, 1241, 1258, 1258, 1264, 1298, 1308, 1323, 1332, 1339, 1348, 1360, 1371, 1385, 1389, 1391, 1394, 1399, 1404, 1408, 1410, 1423, 1469, 1481, 1484, 1487, 1491, 1498, 1498, 1504, 1506, 1510, 1516, 1520, 1522, 1682, 1700, 2177, 2285, 3013, 3016, 3019, 3022, 3030, 3034, 3038, 3043, 3049, 3061, 3068, 3078, 3081, 3086, 3095, 3107, 3109, 3116, 3121, 3130, 3147, 3150, 3461, 3471, 3554, 3564, 3843
Zero-point energy: 1147.6 kJ/mol
Entropy at 298.15 K (vibrations below 60 cm^-1 counted as 60): 691.0 J/(mol K)
Rotational constants (GHz): 0.426, 0.152, 0.138

51
C#CN(N)[C@]1(OC)CC[C@H]2CC[C@@H](C#N)[C@H](/C(C)=N/O)[C@@]2(C)CN1
C 2.59 2.43 1.40
C -1.04 2.04 1.34
H 2.18 0.21 -2.48
C -1.65 0.12 -0.29
H -3.55 0.31 -1.27
H 3.09 3.25 0.90
N 1.35 -2.98 -2.04
H 1.47 0.06 2.18
C -2.55 -0.04 -1.52
H -0.07 -0.12 -2.37
H -1.14 3.12 1.43
N 0.51 1.92 3.27
N 0.67 0.31 1.62
H 1.67 -0.83 0.22
H -0.62 1.97 -0.79
H -0.68 -1.84 1.48
C -0.08 -1.09 -1.86
C 2.45 -0.84 -2.48
H 2.56 -4.37 -2.25
O 1.21 2.59 1.14
H 2.80 -1.12 -3.48
C -1.07 -1.87 -3.94
C -0.61 0.27 4.88
C -1.38 1.61 -0.09
N -0.97 -1.78 -5.09
C -2.61 -1.46 -2.05
C 0.36 1.70 1.81
H -2.30 2.14 -0.37
H -3.30 -1.54 -2.88
H 0.93 3.51 4.36
H -2.19 0.62 -2.32
C -1.21 -1.94 -2.49
H 1.16 0.74 -0.39
H -1.74 1.56 2.03
C -0.09 1.02 4.08
H 2.97 1.49 0.99
H -1.04 -0.41 5.56
H 2.80 2.47 2.47
H -1.05 -2.98 -2.20
C 1.28 -1.70 -2.12
H -2.22 -0.23 0.58
C -0.61 -2.09 0.42
H 0.22 -2.78 0.28
H -1.53 -2.59 0.13
C 0.86 -0.11 0.23
H 3.28 -1.01 -1.80
C -0.38 -0.80 -0.36
O 2.66 -3.42 -2.29
N 0.27 3.28 3.63
H -0.66 3.35 4.04
H -2.99 -2.13 -1.27